Computed bonds broken and formed (isolated molecules, 298.15 K, bond dissociation enthalpies in kcal/mol, ±0.6 kcal/mol):

COC(=O)c1cccc(CCC(C)=O)c1 + water (O) -> CC(=O)CCO + methoxycarbonylbenzene (COC(=O)c1ccccc1)
Broken: C-C in COC(=O)c1cccc(CCC(C)=O)c1 103.8, O-H in water (O) 118.6
Formed: C-O in CC(=O)CCO 96.3, C-H in methoxycarbonylbenzene (COC(=O)c1ccccc1) 112.9
ΔH = 222.4 - 209.2 = 13.2 kcal/mol

COC(=O)c1cccc(CCC2CC2)c1 + hydrogen chloride (Cl) -> chloromethane (CCl) + O=C(O)c1cccc(CCC2CC2)c1
Broken: C-O in COC(=O)c1cccc(CCC2CC2)c1 87.2, Cl-H in hydrogen chloride (Cl) 103.0
Formed: C-Cl in chloromethane (CCl) 83.6, O-H in O=C(O)c1cccc(CCC2CC2)c1 109.2
ΔH = 190.2 - 192.8 = -2.6 kcal/mol

COC(=O)c1cccc(CCF)c1 + ammonia (N) -> COC(N)=O + FCCc1ccccc1
Broken: C-C in COC(=O)c1cccc(CCF)c1 107.7, N-H in ammonia (N) 107.2
Formed: C-N in COC(N)=O 104.2, C-H in FCCc1ccccc1 112.7
ΔH = 214.9 - 216.9 = -2.0 kcal/mol